# Bonds broken and formed (calculated, gas phase, 298.15 K, bond dissociation enthalpies in kJ/mol, ±2 kJ/mol)

NCc1ccc(Cl)s1 + O → NO + Cc1ccc(Cl)s1: ΔH 161.7 kJ/mol
  broken: N-C in NCc1ccc(Cl)s1 293.0, O-H in O 496.4
  formed: N-O in NO 265.9, C-H in Cc1ccc(Cl)s1 361.8